## Conformers, computed (gas phase, atoms numbered as in the SMILES, hydrogens last, machine-learned potential, ±0.4 kJ/mol)

### N#C[C@](O)(Cc1ccc(N)cc1)c1ccncc1

conformer: shape, energy above the lowest (kJ/mol)
1: C2-C3-O4-H19 -73°; C2-C3-C5-C6 67°; C3-C5-C6-C7 -85°; C8-C9-N10-H24 -157°; C2-C3-C13-C14 -144°, 0.00
2: C2-C3-O4-H19 64°; C2-C3-C5-C6 -62°; C3-C5-C6-C7 -92°; C8-C9-N10-H24 -157°; C2-C3-C13-C14 -158°, 1.54
3: C2-C3-O4-H19 64°; C2-C3-C5-C6 -177°; C3-C5-C6-C7 -81°; C8-C9-N10-H24 27°; C2-C3-C13-C14 -151°, 4.11
4: C2-C3-O4-H19 -65°; C2-C3-C5-C6 -64°; C3-C5-C6-C7 -92°; C8-C9-N10-H24 157°; C2-C3-C13-C14 -154°, 5.21

### N#C[C@](O)(Cc1ccccc1)C(F)(F)F

1: C2-C3-O4-H16 -76°; C2-C3-C5-C6 68°; C3-C5-C6-C7 -88°; C2-C3-C12-F13 -61°, 0.00
2: C2-C3-O4-H16 58°; C2-C3-C5-C6 -61°; C3-C5-C6-C7 -99°; C2-C3-C12-F13 -70°, 4.53
3: C2-C3-O4-H16 58°; C2-C3-C5-C6 -178°; C3-C5-C6-C7 -75°; C2-C3-C12-F13 -175°, 9.36
4: C2-C3-O4-H16 -171°; C2-C3-C5-C6 64°; C3-C5-C6-C7 -85°; C2-C3-C12-F13 65°, 10.78
5: C2-C3-O4-H16 -66°; C2-C3-C5-C6 -59°; C3-C5-C6-C7 -100°; C2-C3-C12-F13 54°, 14.78

### N#C[C@](O)(Cc1ccccc1)C1CC1

1: C2-C3-O4-H15 -70°; C2-C3-C5-C6 65°; C3-C5-C6-C7 -88°; C2-C3-C12-C13 36°, 0.00
2: C2-C3-O4-H15 72°; C2-C3-C5-C6 -64°; C3-C5-C6-C7 -95°; C2-C3-C12-C13 32°, 1.00
3: C2-C3-O4-H15 77°; C2-C3-C5-C6 -173°; C3-C5-C6-C7 -79°; C2-C3-C12-C13 34°, 2.02
4: C2-C3-O4-H15 69°; C2-C3-C5-C6 57°; C3-C5-C6-C7 -96°; C2-C3-C12-C13 32°, 4.42
5: C2-C3-O4-H15 50°; C2-C3-C5-C6 -66°; C3-C5-C6-C7 -95°; C2-C3-C12-C13 -91°, 6.02

### N#C[C@](O)(Cc1ccccc1)[C@H]1CO1

1: C2-C3-O4-H15 79°; C2-C3-C5-C6 -176°; C3-C5-C6-C7 -80°; C2-C3-C12-C13 -155°; hydrogen bond O4-H···O14 2.15 Å, 0.00
2: C2-C3-O4-H15 76°; C2-C3-C5-C6 -67°; C3-C5-C6-C7 -96°; C2-C3-C12-C13 -155°; hydrogen bond O4-H···O14 2.17 Å, 0.69
3: C2-C3-O4-H15 -72°; C2-C3-C5-C6 66°; C3-C5-C6-C7 -88°; C2-C3-C12-C13 -17°, 3.58
4: C2-C3-O4-H15 73°; C2-C3-C5-C6 58°; C3-C5-C6-C7 -94°; C2-C3-C12-C13 -154°; hydrogen bond O4-H···O14 2.21 Å, 4.48

### N#C[C@](O)(Cc1ccccc1)CC(F)(F)F

1: C2-C3-O4-H17 -68°; C2-C3-C5-C6 66°; C3-C5-C6-C7 91°; C2-C3-C12-C13 72°; C3-C12-C13-F14 73°, 0.00
2: C2-C3-O4-H17 66°; C2-C3-C5-C6 -64°; C3-C5-C6-C7 81°; C2-C3-C12-C13 -55°; C3-C12-C13-F14 -168°, 2.30
3: C2-C3-O4-H17 -67°; C2-C3-C5-C6 66°; C3-C5-C6-C7 90°; C2-C3-C12-C13 -68°; C3-C12-C13-F14 50°, 4.44
4: C2-C3-O4-H17 63°; C2-C3-C5-C6 57°; C3-C5-C6-C7 -97°; C2-C3-C12-C13 -56°; C3-C12-C13-F14 -168°, 7.23

### N#C[C@](O)(Cc1ccccc1)Cc1cccs1

1: C2-C3-O4-H18 -70°; C2-C3-C5-C6 67°; C3-C5-C6-C7 -86°; C2-C3-C12-C13 64°; C3-C12-C13-C14 -78°, 0.00
2: C2-C3-O4-H18 68°; C2-C3-C5-C6 -66°; C3-C5-C6-C7 -98°; C2-C3-C12-C13 -64°; C3-C12-C13-C14 87°, 1.11
3: C2-C3-O4-H18 -73°; C2-C3-C5-C6 67°; C3-C5-C6-C7 -85°; C2-C3-C12-C13 177°; C3-C12-C13-C14 71°, 2.17
4: C2-C3-O4-H18 73°; C2-C3-C5-C6 -175°; C3-C5-C6-C7 -78°; C2-C3-C12-C13 -64°; C3-C12-C13-C14 84°, 2.80
5: C2-C3-O4-H18 66°; C2-C3-C5-C6 57°; C3-C5-C6-C7 83°; C2-C3-C12-C13 -64°; C3-C12-C13-C14 87°, 4.66